## Geometry (calculated, gas phase, Å, at the energy minimum)

21
C8H10ClNO
C -1.80 -0.88 -1.27
O -2.80 -0.77 -0.58
C -0.48 0.50 0.28
C 0.41 1.67 0.07
H 1.45 -0.93 2.80
C 1.54 1.88 0.75
H -0.88 -1.56 -3.12
H 0.11 2.38 -0.70
H -1.49 0.84 0.54
Cl 3.68 0.36 1.37
H -2.65 -1.54 -3.10
H 2.16 2.75 0.55
C 0.01 -0.42 1.37
H -0.61 -1.29 1.57
C -1.76 -1.74 -2.51
N -0.64 -0.23 -0.97
C 1.13 -0.22 2.05
H 0.20 -0.48 -1.47
H 2.19 1.50 2.75
C 2.02 0.96 1.82
H -1.79 -2.78 -2.21

Structure: CC(=O)N[C@H]1C=C[C@@H](Cl)C=C1

21
C8H10ClNO
H 1.68 2.80 -1.67
H -0.96 -3.27 -1.01
N 0.67 1.00 -0.19
C 0.52 2.33 0.10
O -0.01 2.71 1.13
C 0.07 -0.03 0.65
H 0.05 0.40 1.65
Cl -1.61 -3.93 1.12
C -1.78 -1.53 -0.09
H 1.97 -1.10 0.92
H 1.63 4.06 -0.42
C 0.94 -1.25 0.64
C -1.34 -0.31 0.23
H 1.17 -3.31 0.35
C 0.50 -2.46 0.32
C -0.91 -2.74 -0.06
C 1.06 3.28 -0.93
H -2.81 -1.68 -0.39
H 0.97 0.74 -1.11
H 0.22 3.76 -1.43
H -2.00 0.54 0.19

Structure: CC(=O)N[C@H]1C=C[C@H](Cl)C=C1

23
C8H12N2O
H -2.32 -1.20 2.05
N -2.96 -1.45 1.31
H -1.08 -3.09 0.07
N 1.40 0.52 -0.02
H -0.88 1.83 -0.74
C -0.96 0.76 -0.59
O 2.16 1.87 -1.67
C 0.30 -0.03 -0.81
H 4.18 2.11 -0.01
C 3.21 2.07 0.47
H 1.39 0.35 0.97
H 3.28 1.49 1.39
H 0.62 0.09 -1.84
H -3.19 -2.43 1.45
H -3.02 -1.63 -0.74
H 1.03 -2.09 -0.56
C -2.12 0.21 -0.22
C -1.03 -2.03 -0.14
C -2.31 -1.26 0.01
H -2.99 0.83 -0.06
C 0.14 -1.48 -0.49
H 2.91 3.08 0.71
C 2.22 1.49 -0.51

Structure: CC(=O)N[C@H]1C=C[C@@H](N)C=C1

23
C8H12N2O
H -1.35 -3.02 3.41
H 2.59 1.16 -0.96
C -0.49 -2.07 1.72
H -1.25 -1.25 3.59
C 1.12 -0.21 -0.37
H 1.81 2.65 -3.01
H 0.20 -2.26 3.72
C -0.32 -0.59 -0.24
C -0.75 -2.14 3.21
H -2.30 0.23 -0.75
H -1.54 2.30 -1.75
H -0.81 -0.05 1.75
H 0.76 2.92 -0.95
O -0.15 -3.04 1.07
N 0.88 2.28 -2.90
C 1.53 0.95 -0.90
N -0.67 -0.84 1.15
H -0.48 -1.54 -0.74
C -1.25 0.45 -0.80
C 0.61 1.98 -1.48
H 0.84 1.42 -3.43
H 1.84 -0.93 0.01
C -0.83 1.59 -1.35

Structure: CC(=O)N[C@H]1C=C[C@H](N)C=C1

22
C8H11NO2
H 2.06 2.12 -1.12
H 1.16 -2.09 2.83
O 0.75 -1.42 0.14
O 1.35 -0.24 -2.45
H -2.49 0.09 -0.69
H 0.63 1.53 -3.06
C 1.09 1.64 -0.99
C 0.22 -2.24 2.31
H 0.22 -3.24 1.90
C -0.88 0.49 -1.99
H -1.39 0.10 -2.86
H -1.12 -0.10 2.29
C 0.54 0.91 -2.17
C 0.13 -1.25 1.18
H -1.48 1.64 0.97
C -0.81 0.94 0.46
H -0.60 -2.14 3.03
H 0.97 2.11 1.06
C 0.50 1.63 0.20
C -1.48 0.47 -0.80
N -0.64 -0.16 1.41
H 1.27 -0.79 -1.66

Structure: CC(=O)N[C@H]1C=C[C@@H](O)C=C1

22
C8H11NO2
C -2.45 -1.12 -0.49
C -1.08 0.96 -0.69
C -1.15 -1.85 -0.36
H 3.75 2.02 1.58
C -2.27 0.36 -0.66
H 0.50 0.90 1.44
H 0.84 0.42 -1.43
H 3.47 0.44 2.29
C 0.22 0.23 -0.55
H -3.18 0.93 -0.78
H -1.22 -2.93 -0.25
C 2.99 1.29 1.82
H 2.28 1.72 2.53
H -3.06 -1.31 0.39
O 2.98 0.54 -0.45
H -1.01 2.03 -0.83
H -2.72 -1.53 -2.37
H 0.96 -1.83 -0.32
O -3.22 -1.66 -1.57
C 2.34 0.84 0.54
N 0.97 0.78 0.56
C 0.04 -1.25 -0.40

Structure: CC(=O)N[C@H]1C=C[C@H](O)C=C1